# Heats of reaction (computed, gas phase, 298.15 K, ±1 kcal/mol)

reaction: ΔH (kcal/mol)
FCC=Cc1cccc(Cc2ccccc2)c1 + Br -> FCCC(Br)c1cccc(Cc2ccccc2)c1: -16.1
FCC=Cc1cccc(Cc2ccccc2)c1 + O[N+](=O)[O-] -> O=[N+]([O-])c1ccc(Cc2cccc(C=CCF)c2)cc1 + O: -30.9